Enthalpies of homolysis of COc1ccc(CC(=O)NCC(C)=O)cc1, computed (gas phase, 298.15 K, ±0.6 kcal/mol)

bond	radicals formed	enthalpy of homolysis (kcal/mol)
C-O	[CH3] + CC(=O)CNC(=O)Cc1ccc([O])cc1	65.0
C-O	C[O] + CC(=O)CNC(=O)Cc1cc[c]cc1	102.1
C-C	COc1cc[c]cc1 + [CH2]C(=O)NCC(C)=O	100.7
C-C	[CH2]c1ccc(OC)cc1 + CC(=O)CN[C]=O	76.7
C-N	COc1ccc(C[C]=O)cc1 + CC(=O)C[NH]	99.0
C-N	COc1ccc(CC([NH])=O)cc1 + [CH2]C(C)=O	92.4
C-C	[CH2]NC(=O)Cc1ccc(OC)cc1 + C[C]=O	78.0
C-C	COc1ccc(CC(=O)NC[C]=O)cc1 + [CH3]	86.5
C-H	[CH2]Oc1ccc(CC(=O)NCC(C)=O)cc1 + [H]	97.8
C-H	COc1[c]cc(CC(=O)NCC(C)=O)cc1 + [H]	112.6
C-H	COc1c[c]c(CC(=O)NCC(C)=O)cc1 + [H]	112.5
C-H	COc1ccc([CH]C(=O)NCC(C)=O)cc1 + [H]	84.5
N-H	COc1ccc(CC(=O)[N]CC(C)=O)cc1 + [H]	110.4
C-H	COc1ccc(CC(=O)N[CH]C(C)=O)cc1 + [H]	81.2
C-H	[CH2]C(=O)CNC(=O)Cc1ccc(OC)cc1 + [H]	96.3